Reaction enthalpies from bond strengths (computed, gas phase, 298.15 K, bond dissociation enthalpies in kJ/mol, machine-learned potential, ±2 kJ/mol)

C=C(C)CN + Br (hydrogen bromide) -> NBr + C=C(C)C (isobutene); broken N-C in C=C(C)CN 304, Br-H in Br (hydrogen bromide) 365; formed N-Br in NBr 218, C-H in C=C(C)C (isobutene) 372; ΔH 669 - 590 = 79 kJ/mol

Nc1cccc(C(=O)NCC(=O)O)c1 + C (methane) -> CNCC(=O)O + Nc1cccc(C=O)c1; broken N-C in Nc1cccc(C(=O)NCC(=O)O)c1 405, C-H in C (methane) 438; formed N-C in CNCC(=O)O 342, C-H in Nc1cccc(C=O)c1 381; ΔH 843 - 723 = 120 kJ/mol

COC(=O)c1nccc(CO)n1 + O (water) -> OCO + COC(=O)c1ncccn1; broken C-C in COC(=O)c1nccc(CO)n1 410, O-H in O (water) 496; formed C-O in OCO 413, C-H in COC(=O)c1ncccn1 446; ΔH 906 - 859 = 47 kJ/mol